Computed reaction enthalpies from bond strengths (gas phase, 298.15 K, bond dissociation enthalpies in kcal/mol, ±0.5 kcal/mol):

O=C1CC(CO)CN1S + chlorine, ClCl → O=C1CC(Cl)CN1S + OCCl: ΔH -23.0 kcal/mol
  broken: C-C in O=C1CC(CO)CN1S 84.4, Cl-Cl in chlorine, ClCl 57.8
  formed: C-Cl in O=C1CC(Cl)CN1S 82.0, C-Cl in OCCl 83.2